Computed electron affinities of radicals (isolated molecules, 298.15 K, ±2 kJ/mol)

radical: anion; electron affinity (kJ/mol)
CC(=O)NCC(C)(C)[NH]: CC(=O)NCC(C)(C)[NH-]; 150.4
[CH2]C(=O)NCC(C)(C)F: [CH2-]C(=O)NCC(C)(C)F; 162.1
[CH2]C(=O)NCC(C)(C)N: [CH2-]C(=O)NCC(C)(C)N; 164.1
CC(=O)[N]CC(C)(C)N: CC(=O)[N-]CC(C)(C)N; 272.4
CC(=O)[N]CC(C)(C)F: CC(=O)[N-]CC(C)(C)F; 278.6